Calculated positions (Å), relaxed molecules. Atoms in the order of the SMILES, hydrogens last

atom	x (Å)	y (Å)	z (Å)
C1	1.242	2.119	0.174
O2	0.279	1.593	1.075
O3	-0.927	1.435	0.297
C4	-1.082	0.130	-0.054
C5	-0.302	-0.904	0.253
C6	-0.639	-2.261	-0.237
Cl7	0.552	-2.830	-1.468
H8	0.911	3.075	-0.227
H9	1.444	1.415	-0.632
H10	2.133	2.256	0.783
H11	-1.979	0.041	-0.652
H12	0.586	-0.773	0.852
H13	-0.607	-3.004	0.553
H14	-1.612	-2.290	-0.718

SMILES: COO/C=C/CCl

atom	x (Å)	y (Å)	z (Å)
C1	1.167	-2.675	-0.793
C2	1.135	-1.762	-1.763
O3	1.441	-0.439	-1.679
C4	1.945	0.035	-0.432
Si5	2.832	1.659	-0.850
C6	0.886	0.265	0.599
C7	-0.429	0.281	0.363
P8	-1.628	0.600	1.682
C9	-2.740	-0.838	1.403
C10	-2.643	1.887	0.847
H11	1.420	-2.448	0.229
H12	0.910	-3.693	-1.043
H13	0.848	-2.009	-2.775
H14	2.686	-0.676	-0.045
H15	3.363	2.236	0.400
H16	3.940	1.388	-1.784
H17	1.859	2.582	-1.457
H18	1.252	0.468	1.602
H19	-0.786	0.075	-0.644
H20	-3.643	-0.717	2.001
H21	-2.240	-1.752	1.720
H22	-3.020	-0.935	0.353
H23	-2.083	2.819	0.797
H24	-2.928	1.587	-0.163
H25	-3.547	2.064	1.431

SMILES: C=CO[C@@H]([SiH3])/C=C/P(C)C

atom	x (Å)	y (Å)	z (Å)
O1	0.797	-0.834	-2.983
C2	0.563	-0.757	-1.690
C3	0.428	-0.662	-0.499
C4	0.217	-0.483	0.940
C5	-0.215	0.944	1.261
O6	-1.419	1.292	0.607
H7	0.153	-1.422	-3.388
H8	1.133	-0.716	1.483
H9	-0.556	-1.174	1.280
H10	0.588	1.636	0.993
H11	-0.409	1.039	2.327
H12	-1.281	1.141	-0.332

SMILES: OC#CCCO